**Calculated conformers (gas phase, atoms numbered as in the SMILES, hydrogens last, ±0.004 eV)**

O=C(Nc1nn[nH]n1)[C@@H]1CN[C@@H]2CCCC[C@H]2C1:

conformer  shape                                                                                                                                                              ΔE (eV)
1          O1-C2-N3-C4 -173°; C2-N3-C4-N5 174°; O1-C2-C9-C10 18°; C2 on C9 axial; C13 on C12 equatorial; C16 on C17 equatorial; N11 on C12 equatorial; C18 on C17 equatorial  0.000
2          O1-C2-N3-C4 -3°; C2-N3-C4-N5 47°; O1-C2-C9-C10 8°; C2 on C9 axial; C13 on C12 equatorial; C16 on C17 equatorial; N11 on C12 equatorial; C18 on C17 equatorial      0.126
3          O1-C2-N3-C4 3°; C2-N3-C4-N5 -47°; O1-C2-C9-C10 118°; C2 on C9 axial; C13 on C12 equatorial; C16 on C17 equatorial; N11 on C12 equatorial; C18 on C17 equatorial    0.179
4          O1-C2-N3-C4 178°; C2-N3-C4-N5 -174°; O1-C2-C9-C10 98°                                                                                                              0.281
5          O1-C2-N3-C4 -177°; C2-N3-C4-N5 6°; O1-C2-C9-C10 19°                                                                                                                0.310

O=C(Nc1nn[nH]n1)[C@@H]1CN[C@H]2CCCC[C@H]2C1:

conformer  shape                                                                                                                                                         ΔE (eV)
1          O1-C2-N3-C4 178°; C2-N3-C4-N5 0°; O1-C2-C9-C10 99°; C2 on C9 equatorial; C13 on C12 equatorial; C16 on C17 axial; N11 on C12 axial; C18 on C17 equatorial     0.000
2          O1-C2-N3-C4 176°; C2-N3-C4-N5 -173°; O1-C2-C9-C10 98°; C2 on C9 equatorial; C13 on C12 equatorial; C16 on C17 axial; N11 on C12 axial; C18 on C17 equatorial  0.001
3          O1-C2-N3-C4 -177°; C2-N3-C4-N5 0°; O1-C2-C9-C10 22°; C2 on C9 equatorial; C13 on C12 equatorial; C16 on C17 axial; N11 on C12 axial; C18 on C17 equatorial    0.012
4          O1-C2-N3-C4 -1°; C2-N3-C4-N5 179°; O1-C2-C9-C10 70°; C2 on C9 equatorial; C13 on C12 equatorial; C16 on C17 axial; N11 on C12 axial; C18 on C17 equatorial    0.068
5          O1-C2-N3-C4 5°; C2-N3-C4-N5 -52°; O1-C2-C9-C10 57°; C2 on C9 equatorial; C13 on C12 equatorial; C16 on C17 axial; N11 on C12 axial; C18 on C17 equatorial     0.155

O=C(Nc1nn[nH]n1)N[C@@]1(C(=O)N[C@@H]2CCCOCC2)CS1:

conformer  shape                                                                                                                                                            ΔE (eV)
1          O1-C2-N3-C4 175°; C2-N3-C4-N5 -176°; O1-C2-N9-C10 -10°; C2-N9-C10-C11 79°; N9-C10-C11-O12 126°; hydrogen bond N9-H···N8 1.99 Å; hydrogen bond N13-H···O1 1.92 Å  0.000
2          O1-C2-N3-C4 -172°; C2-N3-C4-N5 -8°; O1-C2-N9-C10 13°; C2-N9-C10-C11 57°; N9-C10-C11-O12 31°; hydrogen bond N9-H···N5 1.97 Å                                      0.061
3          O1-C2-N3-C4 176°; C2-N3-C4-N5 4°; O1-C2-N9-C10 -11°; C2-N9-C10-C11 79°; N9-C10-C11-O12 129°; hydrogen bond N9-H···N5 1.95 Å; hydrogen bond N13-H···O1 1.91 Å     0.064
4          O1-C2-N3-C4 175°; C2-N3-C4-N5 3°; O1-C2-N9-C10 -10°; C2-N9-C10-C11 79°; N9-C10-C11-O12 124°; hydrogen bond N9-H···N5 1.95 Å; hydrogen bond N13-H···O1 1.91 Å     0.065
5          O1-C2-N3-C4 -178°; C2-N3-C4-N5 178°; O1-C2-N9-C10 2°; C2-N9-C10-C11 -170°; N9-C10-C11-O12 13°; hydrogen bond N9-H···N8 2.01 Å                                    0.150